Bond dissociation enthalpy by substituent (calculated, gas phase, 298.15 K, ±0.02 eV)

substituent: molecule, product, bond dissociation enthalpy (eV)
carbamoyl: NC(=O)CCCCC(=O)O, [CH2]CC(N)=O + [CH2]CC(=O)O, 3.916
isopropyl: CC(C)CCCCC(=O)O, [CH2]CC(C)C + [CH2]CC(=O)O, 3.867
hydroxy: O=C(O)CCCCO, [CH2]CC(=O)O + [CH2]CO, 3.967
acetoxy: CC(=O)OCCCCC(=O)O, [CH2]COC(C)=O + [CH2]CC(=O)O, 3.930
2-hydroxyethyl: O=C(O)CCCCCCO, [CH2]CC(=O)O + [CH2]CCCO, 3.875

H: CP(C)(=O)c1ccccc1, CP(C)(=O)c1c[c]ccc1 + [H], 4.886
methoxycarbonyl: COC(=O)c1ccc(P(C)(C)=O)cc1, COC(=O)c1[c]cc(P(C)(C)=O)cc1 + [H], 4.931
cyclopropyl: CP(C)(=O)c1ccc(C2CC2)cc1, CP(C)(=O)c1c[c]c(C2CC2)cc1 + [H], 4.860
methylthio: CSc1ccc(P(C)(C)=O)cc1, CSc1[c]cc(P(C)(C)=O)cc1 + [H], 4.861
trifluoromethyl: CP(C)(=O)c1ccc(C(F)(F)F)cc1, CP(C)(=O)c1c[c]c(C(F)(F)F)cc1 + [H], 4.951

formyl: CC(=O)Oc1ccc2nc(C=O)[nH]c2c1, CC(=O)Oc1ccc2c(c1)[N]C(C=O)=N2 + [H], 4.488
cyano: CC(=O)Oc1ccc2nc(C#N)[nH]c2c1, CC(=O)Oc1ccc2c(c1)[N]C(C#N)=N2 + [H], 4.273
acetyl: CC(=O)Oc1ccc2nc(C(C)=O)[nH]c2c1, CC(=O)Oc1ccc2c(c1)[N]C(C(C)=O)=N2 + [H], 4.538
methoxy: COc1nc2ccc(OC(C)=O)cc2[nH]1, COC1=Nc2ccc(OC(C)=O)cc2[N]1 + [H], 4.033
aminomethyl: CC(=O)Oc1ccc2nc(CN)[nH]c2c1, CC(=O)Oc1ccc2c(c1)[N]C(CN)=N2 + [H], 4.293